## Calculated electron affinities of radicals (isolated molecules, 298.15 K, ±2 kJ/mol)

radical,anion,electron affinity (kJ/mol)
[C]#CCCOS(C)(=O)=O,[C-]#CCCOS(C)(=O)=O,314.5
C#CCCOS([CH2])(=O)=O,C#CCCOS([CH2-])(=O)=O,250.3
COC(=O)C1=Nc2ccc(C#N)cc2[N]1,COC(=O)c1nc2ccc(C#N)cc2[n-]1,402.2
BrC1=N[N]C=N1,Brc1nc[n-]n1,358.6
CCC1C[CH]C(=O)C(C(C)C)C1,CCC1C[CH-]C(=O)C(C(C)C)C1,163.6
CCC1CCC(=O)[C](C(C)C)C1,CCC1CCC(=O)[C-](C(C)C)C1,155.5
[CH2]C(=O)Nc1cccc(C(C)=O)c1,[CH2-]C(=O)Nc1cccc(C(C)=O)c1,209.0
CC(=O)[N]c1cccc(C(C)=O)c1,CC(=O)[N-]c1cccc(C(C)=O)c1,287.1
[CH2]C(=O)c1cccc(NC(C)=O)c1,[CH2-]C(=O)c1cccc(NC(C)=O)c1,216.1